**Computed isomers (gas phase, 298.15 K)**

**C12H14ClN (±3 kJ/mol)**

isomer,ΔH relative to the lowest isomer listed (kJ/mol)
CC(C)(C)c1c[nH]c2cc(Cl)ccc12,0.0
CC(C)(C)c1ccc2c(Cl)c[nH]c2c1,14.0
CC(C)(C)c1cccc2cc(Cl)[nH]c12,15.0
CC[C@@H](Cl)CCc1ccc(C#N)cc1,27.1
N#CCCC[C@@H](Cl)Cc1ccccc1,36.9
N[C@@H]1C=CCC[C@H]1c1ccc(Cl)cc1,68.1
ClC[C@@H]1CCC=C[C@H]1c1ccncc1,72.1
NC[C@@H]1CCC=C1c1ccc(Cl)cc1,74.1
CC(C)/C=C/C=N/c1ccc(Cl)cc1,113.6
N=C(CC1CCC1)c1ccc(Cl)cc1,135.8
C=CCC/C(=N\C)c1ccc(Cl)cc1,148.9
C=CCN(C)/C=C/c1ccc(Cl)cc1,175.1

**C10H9NO (±2 kJ/mol)**

isomer,ΔH relative to the lowest isomer listed (kJ/mol)
C/C(O)=C/c1ccc(C#N)cc1,0.0
C=C(O)Cc1ccc(C#N)cc1,17.0
C/C(=C/O)c1ccc(C#N)cc1,17.8
O=CCC=C=Cc1ccncc1,153.0
C(=Cc1ccncc1)=C[C@@H]1CO1,244.9

**C16H21BrN2O3S2 (±1.4 kJ/mol)**

isomer,ΔH relative to the lowest isomer listed (kJ/mol)
O=C(Nc1cnsc1)[C@@H]1C[C@@H](S)C[C@@H]2CC[C@@](Br)(C(=O)O)CC[C@H]21,0.0
O=C(Nc1cnsc1)[C@@H]1C[C@H](S)C[C@@H]2CC[C@@](Br)(C(=O)O)CC[C@@H]21,8.4
O=C(Nc1cnsc1)[C@@H]1C[C@@H](S)C[C@@H]2CC[C@@](Br)(C(=O)O)CC[C@@H]21,9.9
O=C(Nc1cnsc1)[C@@H]1C[C@@H](S)C[C@H]2CC[C@@](Br)(C(=O)O)CC[C@H]21,11.8

**C6H10O2 (±1.5 kJ/mol)**

isomer,ΔH relative to the lowest isomer listed (kJ/mol)
C=C[C@@H](C)CC(=O)O,0.0
C=C[C@@H](O)CC(C)=O,68.6

**C11H19NO (±1 kJ/mol)**

isomer,ΔH relative to the lowest isomer listed (kJ/mol)
C=C[C@H](C[C@H](C=C)C(C)=O)N(C)C,0.0
C=C[C@@H](C[C@H](C=C)N(C)C)C(C)=O,2.5

**C15H26N2O3 (±1.3 kJ/mol)**

isomer,ΔH relative to the lowest isomer listed (kJ/mol)
CN[C@@H]1CCCC[C@@H]2[C@H]1O[C@@H]2C(=O)O[C@@H]1CCCCN1,0.0
CN[C@@H]1CCCC[C@@H]2[C@@H]1O[C@@H]2C(=O)O[C@@H]1CCCCN1,10.1
CN[C@@H]1CCCC[C@@H]2[C@@H]1O[C@@H]2C(=O)O[C@H]1CCCCN1,13.9
CN[C@@H]1CCCC[C@@H]2[C@@H]1O[C@H]2C(=O)O[C@H]1CCCCN1,16.0